## Computed reaction enthalpies from bond strengths (gas phase, 298.15 K, bond dissociation enthalpies in kJ/mol, from a machine-learned potential, ±2 kJ/mol)

ClCSCBr + F (hydrogen fluoride) → FC(Cl)SCBr + [H][H] (hydrogen)
Broken: C-H in ClCSCBr 393, F-H in F (hydrogen fluoride) 570
Formed: C-F in FC(Cl)SCBr 436, H-H in [H][H] (hydrogen) 435
ΔH = 963 - 871 = 92 kJ/mol

FC(F)(F)CSCCl + N (ammonia) → NCl + CSCC(F)(F)F
Broken: Cl-C in FC(F)(F)CSCCl 322, N-H in N (ammonia) 449
Formed: Cl-N in NCl 256, C-H in CSCC(F)(F)F 398
ΔH = 771 - 654 = 117 kJ/mol

FC(F)(F)CSCc1ccccc1 + [H][H] (hydrogen) → Cc1ccccc1 (toluene) + FC(F)(F)CS
Broken: C-S in FC(F)(F)CSCc1ccccc1 269, H-H in [H][H] (hydrogen) 435
Formed: C-H in Cc1ccccc1 (toluene) 375, S-H in FC(F)(F)CS 368
ΔH = 704 - 743 = -39 kJ/mol